**Computed bond dissociation enthalpy by substituent (isolated molecules, 298.15 K, from a machine-learned potential, ±0.5 kcal/mol)**

substituent	molecule	product	bond dissociation enthalpy (kcal/mol)
phenyl	c1ccc(C2CN=NN2)cc1	c1ccc([C]2CN=NN2)cc1 + [H]	80.7
hydroxymethyl	OCC1CN=NN1	OC[C]1CN=NN1 + [H]	92.0
difluoromethyl	FC(F)C1CN=NN1	FC(F)[C]1CN=NN1 + [H]	92.1
aminomethyl	NCC1CN=NN1	NC[C]1CN=NN1 + [H]	91.2
tert-butyl	CC(C)(C)C1CN=NN1	CC(C)(C)[C]1CN=NN1 + [H]	90.7